# Effects of one substituent (computed, gas phase, 298.15 K, ±0.5 kcal/mol)

## Bond dissociation enthalpy

substituent	molecule	product	bond dissociation enthalpy (kcal/mol)
amino	NC1CCCCC1 (aminocyclohexane)	NC1C[CH]CCC1 + [H]	98.9
aminomethyl	NCC1CCCCC1 (aminomethylcyclohexane)	NCC1C[CH]CCC1 + [H]	99.0
H	C1CCCCC1 (cyclohexane)	[CH]1CCCCC1 + [H]	99.0
dimethylphosphoryl	CP(C)(=O)C1CCCCC1	CP(C)(=O)C1C[CH]CCC1 + [H]	99.0
formyl	O=CC1CCCCC1 (formylcyclohexane)	O=CC1C[CH]CCC1 + [H]	99.0
carboxy	O=C(O)C1CCCCC1 (carboxycyclohexane)	O=C(O)C1C[CH]CCC1 + [H]	99.1
nitrooxy	O=[N+]([O-])OC1CCCCC1	O=[N+]([O-])OC1C[CH]CCC1 + [H]	99.2
sulfooxy	O=S(=O)(O)OC1CCCCC1	O=S(=O)(O)OC1C[CH]CCC1 + [H]	99.2

substituent	molecule	product	bond dissociation enthalpy (kcal/mol)
cyclopropyl	ClC1CCN(C2CC2)CC1	ClC1[CH]CN(C2CC2)CC1 + [H]	99.5
benzyl	ClC1CCN(Cc2ccccc2)CC1	ClC1[CH]CN(Cc2ccccc2)CC1 + [H]	99.5
ethyl	CCN1CCC(Cl)CC1	CCN1C[CH]C(Cl)CC1 + [H]	99.5
acetyl	CC(=O)N1CCC(Cl)CC1	CC(=O)N1C[CH]C(Cl)CC1 + [H]	99.5
chloro	ClC1CCN(Cl)CC1	ClC1[CH]CN(Cl)CC1 + [H]	99.6
formyl	O=CN1CCC(Cl)CC1	O=CN1C[CH]C(Cl)CC1 + [H]	99.7
nitro	O=[N+]([O-])N1CCC(Cl)CC1	O=[N+]([O-])N1C[CH]C(Cl)CC1 + [H]	99.9
methylsulfonyl	CS(=O)(=O)N1CCC(Cl)CC1	CS(=O)(=O)N1C[CH]C(Cl)CC1 + [H]	100.0

## Deprotonation enthalpy

substituent	molecule	product	deprotonation enthalpy (kcal/mol)
nitro	CC#CNC(=O)N[N+](=O)[O-]	CC#CNC(=O)[N-][N+](=O)[O-]	323.3
trifluoromethoxy	CC#CNC(=O)NOC(F)(F)F	CC#CNC(=O)[N-]OC(F)(F)F	333.1
4-pyridyl	CC#CNC(=O)Nc1ccncc1	CC#CNC(=O)[N-]c1ccncc1	337.7
hydroxy	CC#CNC(=O)NO	CC#CNC(=O)[N-]O	343.3
vinyl	C=CNC(=O)NC#CC	C=C[N-]C(=O)NC#CC	348.1
2-oxopropyl	CC#CNC(=O)NCC(C)=O	CC#CNC(=O)[N-]CC(C)=O	349.1
cyclobutyl	CC#CNC(=O)NC1CCC1	CC#CNC(=O)[N-]C1CCC1	355.3
H	CC#CNC(N)=O	CC#CNC([NH-])=O	357.8